## Electron affinities of radicals, calculated (isolated molecules, 298.15 K, from a machine-learned potential, ±1.8 kJ/mol)

radical	anion	electron affinity (kJ/mol)
CCCC(=O)N[O]	CCCC(=O)N[O-]	155.6
CC[CH]C(=O)NO	CC[CH-]C(=O)NO	181.6
[CH2]C(=O)c1cccs1	[CH2-]C(=O)c1cccs1	206.8
CCCC(=O)[N]O	CCCC(=O)[N-]O	232.9